Calculated forces (±0.009 eV/Å), one bond to hydrogen stretched or pressed. Atoms in the order of the SMILES, hydrogens last

| molecule | bond | relaxed length (Å) | length (Å) | force on H, away from its neighbour (eV/Å) | energy above the relaxed shape (eV) |
| --- | --- | --- | --- | --- | --- |
| CN(C)CSSCc1ccco1 | C3–H16 | 1.09 | 1.20 | -2.63 | 0.16 |
| NC(=O)CO | C4–H9 | 1.09 | 1.42 | -4.21 | 0.95 |
| CN(C)CO[SiH2]C(C)(C)C | C8–H22 | 1.09 | 1.01 | 3.68 | 0.15 |
| C=C[C@H](S)N/C=C\C(C)(C)C | C3–H15 | 1.09 | 1.42 | -4.28 | 0.96 |
| NC[C@H](O)[C@H](O)Oc1ccccc1 | O4–H19 | 0.96 | 0.89 | 5.08 | 0.18 |
| N#Cc1ccc(/C=C/C=C\CN)cc1 | N12–H24 | 1.01 | 1.21 | -4.76 | 0.60 |
| CC(=O)OC(C[S@](C)=O)OC(C)=O | C6–H19 | 1.08 | 1.00 | 3.77 | 0.15 |